Calculated isomers (gas phase, 298.15 K, ±1.1 kJ/mol)

**C11H9Cl**

isomer: ΔH relative to the lowest isomer listed (kJ/mol)
C#C[C@H]1C[C@@H]1c1ccc(Cl)cc1: 0
C#C[C@H]1C[C@H]1c1ccc(Cl)cc1: 1

**C7H13FO**

CC[C@H]1CCC[C@H](F)O1: 0
CC[C@H]1CCC[C@@H](F)O1: 10

**C15H19NO3**

O=C(O[C@H]1CC[C@@H]2NCC[C@@H]2OC1)c1ccccc1: 0
O=C(O[C@H]1CC[C@H]2NCC[C@H]2OC1)c1ccccc1: 4
O=C(O[C@H]1CC[C@H]2NCC[C@@H]2OC1)c1ccccc1: 10
O=C(O[C@H]1CC[C@@H]2NCC[C@H]2OC1)c1ccccc1: 10

**C14H24ClN3O4**

CC(=O)[C@H]1CCCN(CO/C=C/[C@H]2NCOC[C@H]2NO)[C@H]1Cl: 0
CC(=O)[C@H]1CCCN(CO/C=C/[C@H]2NCOC[C@@H]2NO)[C@@H]1Cl: 5
CC(=O)[C@H]1CCCN(CO/C=C/[C@@H]2NCOC[C@@H]2NO)[C@@H]1Cl: 13